Computed positions (Å), a molecule relaxed and distorted. Atoms in the order of the SMILES, hydrogens last

## Cc1ccc([C@@H]2N[C@H]2c2ccccc2)cc1

Relaxed:
| atom | x (Å) | y (Å) | z (Å) |
| --- | --- | --- | --- |
| C1 | 5.03 | -2.04 | -0.42 |
| C2 | 3.74 | -1.27 | -0.36 |
| C3 | 3.06 | -0.92 | -1.53 |
| C4 | 1.86 | -0.22 | -1.48 |
| C5 | 1.30 | 0.15 | -0.26 |
| C6 | 0.01 | 0.89 | -0.24 |
| N7 | -0.26 | 1.90 | 0.79 |
| C8 | -1.01 | 0.64 | 0.82 |
| C9 | -2.46 | 0.69 | 0.51 |
| C10 | -3.03 | 1.84 | -0.04 |
| C11 | -4.39 | 1.86 | -0.36 |
| C12 | -5.18 | 0.74 | -0.12 |
| C13 | -4.61 | -0.40 | 0.44 |
| C14 | -3.26 | -0.42 | 0.76 |
| C15 | 1.98 | -0.19 | 0.91 |
| C16 | 3.18 | -0.89 | 0.86 |
| H17 | 5.60 | -1.92 | 0.50 |
| H18 | 5.65 | -1.71 | -1.25 |
| H19 | 4.84 | -3.10 | -0.55 |
| H20 | 3.48 | -1.19 | -2.49 |
| H21 | 1.35 | 0.04 | -2.40 |
| H22 | -0.37 | 1.17 | -1.22 |
| H23 | 0.48 | 1.88 | 1.48 |
| H24 | -0.72 | -0.10 | 1.56 |
| H25 | -2.41 | 2.70 | -0.21 |
| H26 | -4.82 | 2.75 | -0.79 |
| H27 | -6.23 | 0.76 | -0.37 |
| H28 | -5.22 | -1.27 | 0.63 |
| H29 | -2.82 | -1.31 | 1.20 |
| H30 | 1.57 | 0.08 | 1.88 |
| H31 | 3.69 | -1.14 | 1.78 |

3.45 eV higher:
| atom | x (Å) | y (Å) | z (Å) |
| --- | --- | --- | --- |
| C1 | 5.05 | -2.02 | -0.38 |
| C2 | 3.75 | -1.28 | -0.38 |
| C3 | 3.04 | -0.87 | -1.55 |
| C4 | 1.82 | -0.23 | -1.45 |
| C5 | 1.30 | 0.15 | -0.33 |
| C6 | -0.03 | 0.87 | -0.21 |
| N7 | -0.26 | 1.87 | 0.79 |
| C8 | -1.07 | 0.69 | 0.75 |
| C9 | -2.45 | 0.64 | 0.57 |
| C10 | -3.10 | 1.86 | -0.11 |
| C11 | -4.42 | 1.86 | -0.36 |
| C12 | -5.29 | 0.77 | -0.08 |
| C13 | -4.59 | -0.41 | 0.49 |
| C14 | -3.31 | -0.36 | 0.72 |
| C15 | 1.90 | -0.17 | 0.84 |
| C16 | 3.21 | -0.90 | 0.80 |
| H17 | 5.64 | -1.90 | 0.37 |
| H18 | 5.60 | -1.71 | -1.22 |
| H19 | 4.82 | -3.07 | -0.55 |
| H20 | 3.44 | -1.30 | -2.48 |
| H21 | 1.35 | 0.06 | -2.32 |
| H22 | -0.35 | 1.13 | -1.27 |
| H23 | 0.50 | 1.87 | 1.56 |
| H24 | -0.81 | -0.14 | 1.51 |
| H25 | -2.47 | 2.69 | -0.19 |
| H26 | -4.88 | 2.68 | -0.77 |
| H27 | -6.23 | 0.72 | -0.34 |
| H28 | -5.24 | -1.28 | 0.65 |
| H29 | -2.88 | -1.29 | 1.26 |
| H30 | 1.65 | 0.07 | 1.86 |
| H31 | 3.69 | -1.16 | 1.76 |